Conformers, computed (gas phase, atoms numbered as in the SMILES, hydrogens last, ±0.4 kJ/mol):

CC[C@H]1C[C@H](CN)C[C@@](Br)(CCO)[C@]1(F)[C@H](C(=O)O)[Si](C)(C)C

conformer: shape | relative energy (kJ/mol)
1: C1-C2-C3-C4 77°; C4-C5-C6-N7 -175°; C5-C6-N7-H35 84°; C8-C9-C11-C12 72°; C9-C11-C12-O13 91°; C2 on C3 equatorial; C6 on C5 axial; Br10 on C9 axial; C11 on C9 equatorial; F15 on C14 axial; C16 on C14 equatorial | 0.0
2: C1-C2-C3-C4 78°; C4-C5-C6-N7 -176°; C5-C6-N7-H35 -160°; C8-C9-C11-C12 -138°; C9-C11-C12-O13 -168°; C2 on C3 equatorial; C6 on C5 axial; Br10 on C9 axial; C11 on C9 equatorial; F15 on C14 axial; C16 on C14 equatorial | 6.8
3: C1-C2-C3-C4 -52°; C4-C5-C6-N7 -176°; C5-C6-N7-H35 69°; C8-C9-C11-C12 -31°; C9-C11-C12-O13 -62°; C2 on C3 equatorial; C6 on C5 axial; Br10 on C9 axial; C11 on C9 equatorial; F15 on C14 axial; C16 on C14 equatorial | 17.9
4: C1-C2-C3-C4 80°; C4-C5-C6-N7 64°; C5-C6-N7-H35 167°; C8-C9-C11-C12 -52°; C9-C11-C12-O13 179° | 18.3
5: C1-C2-C3-C4 59°; C4-C5-C6-N7 172°; C5-C6-N7-H35 172°; C8-C9-C11-C12 -53°; C9-C11-C12-O13 -174° | 21.0

CC#CC[C@H](F)CCO

1: C3-C4-C5-F6 -173°; C4-C5-C7-C8 179°; C5-C7-C8-O9 -74°; C7-C8-O9-H20 50° | 0.0
2: C3-C4-C5-F6 -173°; C4-C5-C7-C8 179°; C5-C7-C8-O9 -75°; C7-C8-O9-H20 51° | 0.0
3: C3-C4-C5-F6 67°; C4-C5-C7-C8 -176°; C5-C7-C8-O9 64°; C7-C8-O9-H20 -173° | 3.6
4: C3-C4-C5-F6 -65°; C4-C5-C7-C8 176°; C5-C7-C8-O9 -76°; C7-C8-O9-H20 53° | 4.5
5: C3-C4-C5-F6 70°; C4-C5-C7-C8 -56°; C5-C7-C8-O9 -55°; C7-C8-O9-H20 -178° | 5.0